**Proton affinities, computed (isolated molecules, 298.15 K, machine-learned potential, ±0.5 kcal/mol)**

**CC(N)CF**

ion formed: atom; proton affinity (kcal/mol)
CC([NH3+])CF: N; 216.2

**COC(=O)C1CC(S(C)(=O)=O)CO1**

COC(=[OH+])C1CC(S(C)(=O)=O)CO1: O; 214.8
COC(=O)C1CC(S(C)(=O)=O)C[OH+]1: O; 199.9